Bonds broken and formed (computed, isolated molecules, 298.15 K, bond dissociation enthalpies in kcal/mol, ±0.5 kcal/mol)

COC(=O)c1ncccc1N(C)C + hydrogen ([H][H]) -> dimethylamine (CNC) + 2-methoxycarbonylpyridine (COC(=O)c1ccccn1); broken N-C in COC(=O)c1ncccc1N(C)C 92.2, H-H in hydrogen ([H][H]) 104.1; formed N-H in dimethylamine (CNC) 93.8, C-H in 2-methoxycarbonylpyridine (COC(=O)c1ccccn1) 114.8; ΔH 196.3 - 208.6 = -12.3 kcal/mol

COc1cccnc1C + hydrogen fluoride (F) -> COc1cccnc1CF + hydrogen ([H][H]); broken C-H in COc1cccnc1C 90.4, F-H in hydrogen fluoride (F) 136.3; formed C-F in COc1cccnc1CF 98.3, H-H in hydrogen ([H][H]) 104.1; ΔH 226.7 - 202.4 = 24.3 kcal/mol

COc1cccnc1C#N + hydrogen bromide (Br) -> COc1cccnc1Br + hydrogen cyanide (C#N); broken C-C in COc1cccnc1C#N 124.0, Br-H in hydrogen bromide (Br) 87.2; formed C-Br in COc1cccnc1Br 74.8, C-H in hydrogen cyanide (C#N) 126.3; ΔH 211.2 - 201.1 = 10.1 kcal/mol